**Calculated bond lengths and angles (gas phase, atoms numbered as in the SMILES, hydrogens last)**

**OCCC1=CCC[C@@H]1B(O)O**

bond    length (Å)
O1-C2   1.429
C2-C3   1.516
C3-C4   1.497
C4=C5   1.337
C5-C6   1.505
C6-C7   1.537
C7-C8   1.554
C8-B9   1.588
B9-O10  1.367
B9-O11  1.359
C8-C4   1.514

angle       value (degrees)
O1-C2-C3    107.8
C2-C3-C4    114.1
C3-C4-C5    125.3
C3-C4-C8    123.7
C5-C4-C8    111.0
C4-C5-C6    111.8
C5-C6-C7    102.1
C6-C7-C8    104.2
C7-C8-B9    108.8
C7-C8-C4    101.4
B9-C8-C4    115.3
C8-B9-O10   116.9
C8-B9-O11   125.3
O10-B9-O11  117.8

**O=[N+]([O-])Cc1cc(/C=N/O)c[nH]1**

bond     length (Å)
O1=N2    1.216
N2-O3    1.225
N2-C4    1.505
C4-C5    1.482
C5:C6    1.371
C6:C7    1.425
C7-C8    1.448
C8=N9    1.278
N9-O10   1.403
C7:C11   1.379
C11:N12  1.363
N12:C5   1.372

angle       value (degrees)
O1-N2-O3    125.5
O1-N2-C4    118.4
O3-N2-C4    116.1
N2-C4-C5    111.0
C4-C5-C6    129.4
C4-C5-N12   122.3
C6-C5-N12   108.2
C5-C6-C7    107.1
C6-C7-C8    128.0
C6-C7-C11   107.0
C8-C7-C11   125.0
C7-C8-N9    120.4
C8-N9-O10   110.1
C7-C11-N12  108.2